# Computed reaction energies (gas phase, 298.15 K, ±2 to 6 kJ/mol)

reaction,type,reaction enthalpy (kJ/mol)
C#Cc1oncc1O + [H][H] ⇌ C=Cc1oncc1O,hydrogenation of the C#C bond to C=C,-180
C#Cc1oncc1O + O[N+](=O)[O-] ⇌ C#Cc1onc([N+](=O)[O-])c1O + O,nitration of the aromatic ring with nitric acid,-96
C#Cc1oncc1O + ClCl ⇌ C#Cc1onc(Cl)c1O + Cl,chlorination of the aromatic ring,-106
C#Cc1snc([N+](=O)[O-])c1C=Nc1cnccc1C=C + [H][H] ⇌ C#Cc1snc([N+](=O)[O-])c1CNc1cnccc1C=C,hydrogenation of the C=N bond,-99
C#Cc1snc([N+](=O)[O-])c1C=Nc1cnccc1C=C + Cl ⇌ C#Cc1snc([N+](=O)[O-])c1C=Nc1cnccc1C(C)Cl,addition of hydrogen chloride to the C=C bond,-63
C#Cc1snc([N+](=O)[O-])c1C=Nc1cnccc1C=C + C ⇌ C#Cc1snc([N+](=O)[O-])c1C=Nc1cnccc1C + C=C,exchange of groups with methane,24
C#Cc1snc([N+](=O)[O-])c1C=Nc1cnccc1C=C + O[N+](=O)[O-] ⇌ C#Cc1snc([N+](=O)[O-])c1C=Nc1cncc([N+](=O)[O-])c1C=C + O,nitration of the aromatic ring with nitric acid,-92
C#Cc1snc([N+](=O)[O-])c1C=Nc1cnccc1C=C + Br ⇌ C#Cc1snc([N+](=O)[O-])c1C=Nc1cnccc1C(C)Br,addition of hydrogen bromide to the C=C bond,-72
C#Cc1snc([N+](=O)[O-])c1C=Nc1cnccc1C=C + BrBr ⇌ C#Cc1snc([N+](=O)[O-])c1C=Nc1cnccc1C(Br)CBr,addition of bromine to the C=C bond,-110
C#Cc1snc([N+](=O)[O-])c1C=Nc1cnccc1C=C + 3 [H][H] ⇌ C#Cc1snc(N)c1C=Nc1cnccc1C=C + 2 O,reduction of the nitro group with hydrogen,-531
C#Cc1snc([N+](=O)[O-])c1C=Nc1cnccc1C=C + O ⇌ C#Cc1snc([N+](=O)[O-])c1C=Nc1cnccc1C(C)O,addition of water to the C=C bond,-46
C#Cc1snnc1N(C)C(NC(C)=O)C(F)F + C ⇌ C#Cc1snnc1N(C)CNC(C)=O + CC(F)F,exchange of groups with methane,-5
C#Cc1snnc1N(C)C(NC(C)=O)C(F)F + [H][H] ⇌ C=Cc1snnc1N(C)C(NC(C)=O)C(F)F,hydrogenation of the C#C bond to C=C,-173
C#Cc1snnc1N(C)C(NC(C)=O)C(F)F + ClCl ⇌ C#Cc1snnc1N(CCl)C(NC(C)=O)C(F)F + Cl,chlorination of a saturated carbon,-117
C#Cc1snnc1N(C)C(NC(C)=O)C(F)F + C ⇌ C#Cc1snnc1N(C)C(C)NC(C)=O + FCF,exchange of groups with methane,22
C#Cc1snnc1N(C)C(NC(C)=O)C(F)F + ClCl ⇌ C#Cc1snnc1N(C)C(Cl)(NC(C)=O)C(F)F + Cl,chlorination of a saturated carbon,-98
C#Cc1snnc1N(C)C(NC(C)=O)C(F)F + O ⇌ C#Cc1snnc1N(C)C(N)C(F)F + CC(=O)O,hydrolysis of the C(=O)-N bond,20
C#Cn1c(C#N)nc2nc(C(=O)OC)cc(C#N)c21 + O ⇌ C#Cn1c(C#N)nc2nc(C(=O)O)cc(C#N)c21 + CO,hydrolysis of the C(=O)-O bond,14
C#Cn1c(C#N)nc2nc(C(=O)OC)cc(C#N)c21 + ClCl ⇌ C#Cn1c(C#N)nc2nc(C(=O)OC)c(Cl)c(C#N)c21 + Cl,chlorination of the aromatic ring,-88
C#Cn1c(C#N)nc2nc(C(=O)OC)cc(C#N)c21 + ClCl ⇌ C#Cn1c(C#N)nc2nc(C(=O)OCCl)cc(C#N)c21 + Cl,chlorination of a saturated carbon,-114
C#Cn1c(C#N)nc2nc(C(=O)OC)cc(C#N)c21 + O[N+](=O)[O-] ⇌ C#Cn1c(C#N)nc2nc(C(=O)OC)c([N+](=O)[O-])c(C#N)c21 + O,nitration of the aromatic ring with nitric acid,-64
C#Cn1c(C#N)nc2nc(C(=O)OC)cc(C#N)c21 + O ⇌ C#Cn1c(C(N)=O)nc2nc(C(=O)OC)cc(C#N)c21,addition of water to the C≡N bond,-110
C#Cn1c(C#N)nc2nc(C(=O)OC)cc(C#N)c21 + C ⇌ C#Cn1c(C)nc2nc(C(=O)OC)cc(C#N)c21 + C#N,exchange of groups with methane,-21
C#Cn1c(C#N)nc2nc(C(=O)OC)cc(C#N)c21 + C ⇌ C#Cn1c(C#N)nc2nc(C(=O)OC)cc(C)c21 + C#N,exchange of groups with methane,9
C#Cn1cc(NC(=O)c2ncn(CBr)n2)c(C(=O)CC(F)(F)F)c1 + ClCl ⇌ C#Cn1cc(C(=O)CC(F)(F)F)c(NC(=O)c2ncn(CBr)n2)c1Cl + Cl,chlorination of the aromatic ring,-83
C#Cn1cc(NC(=O)c2ncn(CBr)n2)c(C(=O)CC(F)(F)F)c1 + ClCl ⇌ C#Cn1cc(NC(=O)c2ncn(CBr)n2)c(C(=O)C(Cl)C(F)(F)F)c1 + Cl,chlorination of a saturated carbon,-92
C#Cn1cc(NC(=O)c2ncn(CBr)n2)c(C(=O)CC(F)(F)F)c1 + O[N+](=O)[O-] ⇌ C#Cn1cc(NC(=O)c2nc([N+](=O)[O-])n(CBr)n2)c(C(=O)CC(F)(F)F)c1 + O,nitration of the aromatic ring with nitric acid,-79
C#Cn1cc(NC(=O)c2ncn(CBr)n2)c(C(=O)CC(F)(F)F)c1 + C ⇌ C#Cn1cc(NC=O)c(C(=O)CC(F)(F)F)c1 + Cc1ncn(CBr)n1,exchange of groups with methane,19
C#Cn1cc(NC(=O)c2ncn(CBr)n2)c(C(=O)CC(F)(F)F)c1 + [H][H] ⇌ C=Cn1cc(NC(=O)c2ncn(CBr)n2)c(C(=O)CC(F)(F)F)c1,hydrogenation of the C#C bond to C=C,-215
C#Cn1cc(NC(=O)c2ncn(CBr)n2)c(C(=O)CC(F)(F)F)c1 + N ⇌ C#Cn1cc(NC(=O)c2ncn(CN)n2)c(C(=O)CC(F)(F)F)c1 + Br,exchange of bromine for amino,-8
C#Cn1cc(NC(=O)c2ncn(CBr)n2)c(C(=O)CC(F)(F)F)c1 + C#N ⇌ C#Cn1cc(NC(=O)c2ncn(CBr)n2)c(C(O)(C#N)CC(F)(F)F)c1,addition of hydrogen cyanide to the carbonyl group,-12
C#Cn1cc(NC(=O)c2ncn(CBr)n2)c(C(=O)CC(F)(F)F)c1 + [H][H] ⇌ C#Cn1cc(NC(=O)c2ncn(CBr)n2)c(C(O)CC(F)(F)F)c1,hydrogenation of the C=O bond,-49
C#Cn1cc(P(C)C)nn1 + ClCl ⇌ C#Cn1nnc(P(C)C)c1Cl + Cl,chlorination of the aromatic ring,-101
C#Cn1cc(P(C)C)nn1 + ClCl ⇌ C#Cn1cc(P(C)CCl)nn1 + Cl,chlorination of a saturated carbon,-107
C#Cn1cc(P(C)C)nn1 + O[N+](=O)[O-] ⇌ C#Cn1nnc(P(C)C)c1[N+](=O)[O-] + O,nitration of the aromatic ring with nitric acid,-78
C#Cn1cc(P(C)C)nn1 + [H][H] ⇌ C=Cn1cc(P(C)C)nn1,hydrogenation of the C#C bond to C=C,-222
C#Cn1cccc1C(C)C + ClCl ⇌ C#Cn1cccc1C(C)CCl + Cl,chlorination of a saturated carbon,-121
C#Cn1cccc1C(C)C + C ⇌ C#Cn1cccc1CC + CC,exchange of groups with methane,17
C#Cn1cccc1C(C)C + ClCl ⇌ C#Cn1cccc1C(C)(C)Cl + Cl,chlorination of a saturated carbon,-125
C#Cn1cccc1C(C)C + [H][H] ⇌ C=Cn1cccc1C(C)C,hydrogenation of the C#C bond to C=C,-198
C#Cn1cccc1C(C)C + ClCl ⇌ C#Cn1c(Cl)ccc1C(C)C + Cl,chlorination of the aromatic ring,-109
C#Cn1cccc1C(C)C + O[N+](=O)[O-] ⇌ C#Cn1ccc([N+](=O)[O-])c1C(C)C + O,nitration of the aromatic ring with nitric acid,-118
C#Cn1cccc1C(C)C + ClCl ⇌ C#Cn1ccc(Cl)c1C(C)C + Cl,chlorination of the aromatic ring,-111
C#Cn1cccc1C(C)C + O[N+](=O)[O-] ⇌ C#Cn1cc([N+](=O)[O-])cc1C(C)C + O,nitration of the aromatic ring with nitric acid,-125